Distorted molecules: calculated positions (pm) and forces (nN, ±0.014); atoms in the order of the SMILES, hydrogens last

**C#CC(=C)/C=C/B(O)O**

Energy above the relaxed shape: 207 zJ

atom,x (pm),y (pm),z (pm),Fx (nN),Fy (nN),Fz (nN)
C1,52.7,-279.6,161.3,0.059,0.005,0.070
C2,-1.2,-220.5,70.9,-0.147,-1.480,0.324
C3,-63.9,-147.3,-35.2,0.684,-4.502,2.381
C4,-146.1,-209.4,-121.9,0.032,0.812,-0.212
C5,-26.3,-13.9,-30.4,-9.818,3.736,-14.210
C6,43.2,66.8,35.0,6.083,3.379,6.906
B7,67.0,218.8,15.6,-0.220,0.210,-0.368
O8,3.8,282.3,-87.9,0.072,-0.185,0.150
O9,150.7,281.8,103.7,-0.100,-0.238,-0.041
H10,99.5,-332.6,240.4,0.030,0.031,0.026
H11,-193.0,-153.5,-201.6,0.022,0.064,0.003
H12,-167.0,-314.9,-113.6,0.100,0.039,0.102
H13,-86.1,46.0,-129.4,2.366,-2.587,3.986
H14,91.9,14.7,116.7,0.852,0.711,0.902
H15,22.2,375.8,-95.7,0.000,0.023,-0.002
H16,162.7,375.6,88.7,-0.015,-0.013,-0.019

**C#C[C@@H]1C(=O)N[C@@H]1[N+](=O)[O-]**

Energy above the relaxed shape: 960 zJ

atom,x (pm),y (pm),z (pm),Fx (nN),Fy (nN),Fz (nN)
C1,100.7,238.9,-102.6,-19.429,-17.198,6.423
C2,12.5,150.6,-59.4,15.580,14.054,-7.250
C3,-71.4,59.4,-14.1,-8.524,-6.836,1.830
C4,-68.9,37.8,149.2,-2.813,-5.225,3.738
O5,-90.5,93.9,258.6,1.917,-2.062,-7.352
N6,-55.7,-111.8,128.6,-4.459,20.151,-17.127
C7,-46.3,-108.3,-30.6,14.254,14.316,19.412
N8,105.6,-131.1,-65.7,-5.955,2.973,0.633
O9,173.4,-126.5,41.3,1.546,-0.908,-7.330
O10,111.0,-120.4,-196.1,3.580,-1.183,6.275
H11,173.6,293.8,-114.6,10.740,8.468,-2.142
H12,-174.7,85.5,-70.6,2.556,-1.370,3.160
H13,-44.1,-180.1,178.5,2.662,-14.540,11.380
H14,-96.3,-156.1,-86.3,-11.655,-10.642,-11.648